Acidities (calculated, isolated molecules, 298.15 K, machine-learned potential, ±1.9 kJ/mol):

OCS:

ion formed  atom  deprotonation enthalpy (kJ/mol)
OC[S-]      S     1451

C#CCCOB(O)O:

ion formed      atom  deprotonation enthalpy (kJ/mol)
C#CCCOB([O-])O  O     1479
[C-]#CCCOB(O)O  C     1536

C#CCOB(O)O:

ion formed     atom  deprotonation enthalpy (kJ/mol)
C#CCOB([O-])O  O     1481
[C-]#CCOB(O)O  C     1521

C=CCCOB(O)O:

ion formed      atom  deprotonation enthalpy (kJ/mol)
C=CCCOB([O-])O  O     1488

C=CCOB(O)O:

ion formed     atom  deprotonation enthalpy (kJ/mol)
C=CCOB([O-])O  O     1490

CC#CCOB(O)O:

ion formed      atom  deprotonation enthalpy (kJ/mol)
CC#CCOB([O-])O  O     1490

CC(=O)CCOB(O)O:

ion formed           atom  deprotonation enthalpy (kJ/mol)
CC(=O)[CH-]COB(O)O   C     1440
[CH2-]C(=O)CCOB(O)O  C     1455
CC(=O)CCOB([O-])O    O     1468